# Heats of reaction (computed, gas phase, 298.15 K, machine-learned potential, ±3 kJ/mol)

reaction: type; ΔH (kJ/mol); ΔG (kJ/mol)
- COCOC(=O)C(N)C1CC1 + methane, C ⇌ COCOC(C)=O + aminomethylcyclopropane, NCC1CC1: exchange of groups with methane; 21.4; 6.3
- N#Cc1ccc(Cl)nc1 + methane, C ⇌ hydrogen cyanide, C#N + Cc1ccc(Cl)nc1: exchange of groups with methane; 26.7; 22.2
- NC(=O)CCc1cccc(O)c1 + chlorine, ClCl ⇌ NC(=O)C(Cl)Cc1cccc(O)c1 + hydrogen chloride, Cl: chlorination of a saturated carbon; -122.7; -118.4
- CC1(S(N)(=O)=O)CCCOC1 + chlorine, ClCl ⇌ CC1(S(N)(=O)=O)COCCC1Cl + hydrogen chloride, Cl: chlorination of a saturated carbon; -121.4; -117.6